**Conformers of C[S@](=O)C(=S)CC#N, calculated (isolated molecules, atoms numbered as in the SMILES, hydrogens last, ±0.4 kJ/mol)**

| conformer | shape | energy above the lowest (kJ/mol) |
| --- | --- | --- |
| 1 | C1-S2-C4-S5 -79°; S2-C4-C6-C7 -78° | 0.00 |
| 2 | C1-S2-C4-S5 -59°; S2-C4-C6-C7 78° | 5.15 |
| 3 | C1-S2-C4-S5 95°; S2-C4-C6-C7 46° | 11.84 |
| 4 | C1-S2-C4-S5 105°; S2-C4-C6-C7 -73° | 17.84 |

13
C[S@](=O)C(=S)CC#N conformer 1, 0.00 kJ/mol
C -0.06 -0.91 1.69
S 0.84 0.56 1.17
O -0.10 1.70 1.21
C 1.01 0.05 -0.57
S 2.13 -1.02 -1.00
C 0.06 0.77 -1.50
C -1.28 0.20 -1.38
N -2.31 -0.31 -1.27
H -1.00 -0.96 1.14
H 0.56 -1.79 1.51
H -0.25 -0.78 2.75
H 0.01 1.82 -1.22
H 0.41 0.67 -2.53

13
C[S@](=O)C(=S)CC#N conformer 2, 5.15 kJ/mol
C -1.35 1.49 -1.03
S -0.09 1.25 0.23
O 1.23 1.41 -0.42
C -0.37 -0.54 0.45
S -1.80 -1.13 0.90
C 0.90 -1.34 0.26
C 1.73 -1.26 1.47
N 2.36 -1.19 2.44
H -1.10 0.86 -1.89
H -2.32 1.24 -0.61
H -1.29 2.54 -1.30
H 1.47 -0.93 -0.57
H 0.64 -2.38 0.08

13
C[S@](=O)C(=S)CC#N conformer 3, 11.84 kJ/mol
C -1.29 -0.87 -0.92
S -1.03 0.88 -0.54
O -1.25 1.61 -1.79
C 0.79 0.71 -0.31
S 1.78 1.01 -1.53
C 1.25 0.48 1.12
C 0.48 -0.54 1.83
N -0.13 -1.36 2.38
H -2.35 -0.95 -1.13
H -1.02 -1.49 -0.07
H -0.70 -1.09 -1.80
H 1.15 1.42 1.66
H 2.31 0.20 1.11

13
C[S@](=O)C(=S)CC#N conformer 4, 17.84 kJ/mol
C -0.86 -0.30 1.72
S 0.60 -0.94 0.87
O 1.69 -0.91 1.85
C 0.77 0.52 -0.22
S 1.92 1.59 0.05
C -0.17 0.52 -1.41
C 0.24 -0.46 -2.41
N 0.57 -1.24 -3.19
H -1.12 -1.05 2.46
H -1.69 -0.16 1.02
H -0.58 0.64 2.20
H -0.17 1.51 -1.85
H -1.19 0.28 -1.10